Geometry and vibrations (computed, gas phase, Å, at the energy minimum)

C=CCCC(=N)C(C)(C)C, C9H17N

Harmonic vibrations (cm^-1): 44, 50, 83, 93, 156, 211, 260, 263, 291, 296, 314, 349, 370, 396, 428, 481, 550, 580, 651, 757, 792, 868, 906, 933, 949, 953, 956, 962, 999, 1007, 1026, 1052, 1064, 1088, 1140, 1230, 1247, 1252, 1260, 1278, 1316, 1328, 1352, 1400, 1402, 1424, 1430, 1460, 1469, 1489, 1491, 1494, 1499, 1512, 1516, 1529, 1683, 1694, 3028, 3030, 3032, 3036, 3048, 3065, 3104, 3106, 3108, 3109, 3114, 3119, 3122, 3132, 3144, 3235, 3477
Zero-point energy: 153.1 kcal/mol
Entropy at 298.15 K (vibrations below 60 cm^-1 counted as 60): 451.6 J/(mol K)
Rotational constants (GHz): 2.699, 0.604, 0.567

27
C=CCCC(=N)C(C)(C)C
H 1.174 -0.833 -0.079
C 1.061 0.104 -2.020
H -3.283 -0.309 0.877
C 3.274 0.901 -2.878
H 0.816 0.194 2.140
H -0.546 0.301 3.250
C -0.719 0.160 -0.200
H 1.264 0.904 -0.036
C -1.134 -0.185 1.232
H 4.333 0.759 -3.036
H -2.826 -0.006 2.545
H -2.720 1.299 1.362
C -2.576 0.228 1.511
H -2.473 0.556 -0.793
H 3.004 -0.940 -1.937
H -1.333 -1.972 2.431
C 2.528 -0.026 -2.278
H 2.836 1.826 -3.231
H -1.650 -2.232 0.711
H 0.009 -2.049 1.292
H 0.680 1.028 -2.453
C -0.217 0.523 2.235
H 0.520 -0.711 -2.506
C 0.754 0.071 -0.527
N -1.516 0.506 -1.133
H -0.246 1.605 2.098
C -1.016 -1.703 1.422

CCCOC(=O)/C=C\S(C)(=O)=O, C7H12O4S

Harmonic vibrations (cm^-1): 46, 54, 74, 82, 127, 143, 161, 216, 228, 246, 260, 301, 337, 372, 410, 469, 471, 542, 559, 616, 696, 742, 779, 797, 841, 887, 909, 951, 974, 980, 988, 990, 1080, 1130, 1165, 1177, 1193, 1264, 1306, 1321, 1352, 1369, 1384, 1392, 1418, 1430, 1458, 1470, 1488, 1496, 1508, 1514, 1674, 1780, 3040, 3045, 3055, 3080, 3101, 3119, 3137, 3143, 3163, 3175, 3178, 3210
Zero-point energy: 120.2 kcal/mol
Entropy at 298.15 K (vibrations below 60 cm^-1 counted as 60): 482.7 J/(mol K)
Rotational constants (GHz): 1.392, 0.553, 0.486

24
CCCOC(=O)/C=C\S(C)(=O)=O
C 2.749 0.190 -1.673
O 1.461 -0.411 0.498
C 0.805 -1.797 -1.602
H 3.142 -0.279 -2.571
H -0.677 -0.640 2.258
O -0.434 1.064 -1.431
O -1.782 -0.203 -0.140
H -0.426 0.576 3.501
C -1.098 0.257 2.707
C -0.853 -0.006 -1.067
C -2.228 0.982 0.564
H 3.553 0.652 -1.103
C -0.429 -1.305 -1.676
H -3.197 0.697 0.966
H 1.962 0.906 -1.897
S 2.078 -1.057 -0.624
H -2.058 0.002 3.158
C -1.259 1.355 1.666
H -1.640 2.268 2.129
H 1.096 -2.720 -2.083
H -2.347 1.787 -0.157
O 3.069 -2.071 -0.422
H -1.193 -1.844 -2.222
H -0.294 1.597 1.221

CN(C)[C@H](N)C(=O)NCC(N)=O, C6H14N4O2

Harmonic vibrations (cm^-1): 29, 40, 64, 106, 156, 165, 221, 232, 246, 265, 273, 302, 324, 379, 386, 392, 445, 506, 543, 580, 625, 655, 681, 744, 785, 829, 883, 899, 906, 1022, 1051, 1072, 1089, 1117, 1141, 1145, 1195, 1199, 1217, 1248, 1297, 1309, 1356, 1389, 1402, 1407, 1440, 1470, 1473, 1490, 1503, 1515, 1528, 1572, 1630, 1653, 1728, 1770, 2984, 3013, 3016, 3073, 3080, 3091, 3121, 3124, 3159, 3510, 3536, 3584, 3614, 3708
Zero-point energy: 139.7 kcal/mol
Entropy at 298.15 K (vibrations below 60 cm^-1 counted as 60): 477.6 J/(mol K)
Rotational constants (GHz): 1.647, 0.536, 0.484

26
CN(C)[C@H](N)C(=O)NCC(N)=O
H -1.021 -1.171 -0.318
H -2.958 -1.427 1.051
C 0.184 0.784 -1.221
H 0.729 2.556 -0.424
O -1.883 -1.871 3.251
H 1.325 -0.591 0.734
N -0.874 0.155 3.072
C 1.498 -0.674 -2.601
H 2.639 0.013 -0.289
N 0.847 -0.513 -1.310
H 1.925 -1.673 -2.663
H -0.793 1.010 2.544
H -0.426 0.050 3.964
H 0.764 -0.564 -3.398
O -0.942 1.788 0.670
H 2.213 -1.715 -0.297
N 1.075 1.921 -1.133
H 1.127 2.423 -2.006
C -2.329 -0.574 1.281
H -2.944 0.324 1.348
C -0.757 0.783 -0.010
C -1.679 -0.841 2.637
C 1.815 -0.704 -0.233
H 2.303 0.055 -2.755
H -0.463 0.845 -2.102
N -1.374 -0.387 0.209

C#C[C@H](O)/C=C\C=O, C6H6O2

Harmonic vibrations (cm^-1): 71, 125, 158, 210, 232, 275, 399, 454, 515, 550, 585, 652, 675, 751, 797, 954, 963, 1004, 1026, 1050, 1098, 1227, 1276, 1323, 1411, 1433, 1452, 1655, 1734, 2184, 2978, 3024, 3173, 3192, 3464, 3739
Zero-point energy: 65.5 kcal/mol
Entropy at 298.15 K (vibrations below 60 cm^-1 counted as 60): 371.5 J/(mol K)
Rotational constants (GHz): 4.778, 1.258, 1.082

14
C#C[C@H](O)/C=C\C=O
C -0.264 0.126 0.747
C 0.581 -0.278 -1.604
H -0.911 3.182 2.784
H 0.422 -1.628 1.021
O -0.288 -2.318 -0.731
H 0.874 1.513 -0.566
C -0.727 2.311 2.205
H 1.085 0.094 -2.487
H -0.029 -2.066 -2.702
C -0.518 1.311 1.568
C 0.449 0.518 -0.533
H -1.226 -0.323 0.482
O 0.500 -0.795 1.504
C 0.051 -1.646 -1.688

C=C(CO/C=C/c1ccco1)c1ccc(Cl)cc1, C15H13ClO2

Harmonic vibrations (cm^-1): 19, 29, 35, 65, 84, 101, 109, 163, 173, 190, 271, 284, 318, 330, 360, 414, 426, 448, 470, 491, 553, 603, 607, 642, 646, 682, 707, 737, 753, 785, 793, 822, 830, 836, 851, 872, 899, 930, 950, 958, 964, 981, 982, 1015, 1030, 1033, 1038, 1102, 1119, 1131, 1142, 1183, 1200, 1205, 1256, 1264, 1296, 1298, 1314, 1329, 1349, 1356, 1406, 1427, 1429, 1462, 1518, 1535, 1539, 1610, 1611, 1644, 1685, 1708, 3001, 3061, 3155, 3193, 3196, 3213, 3214, 3215, 3219, 3245, 3257, 3269, 3295
Zero-point energy: 151.4 kcal/mol
Entropy at 298.15 K (vibrations below 60 cm^-1 counted as 60): 543.0 J/(mol K)
Rotational constants (GHz): 0.804, 0.127, 0.114

31
C=C(CO/C=C/c1ccco1)c1ccc(Cl)cc1
C 0.786 0.575 -1.328
C 0.434 0.584 0.996
H -5.230 0.336 2.647
C -3.144 -1.866 1.135
H 3.103 0.090 -5.559
C 2.063 0.177 -1.231
H 1.282 1.247 1.181
C -4.310 -1.329 1.662
C 4.203 -0.429 -2.502
H -1.152 1.877 3.775
H 2.534 -0.006 -0.276
C -0.430 1.714 2.989
C -1.924 0.107 1.850
C -1.962 -1.142 1.226
H -1.063 -1.568 0.804
H -3.128 1.618 2.789
C 2.906 -0.029 -2.386
Cl -5.788 -2.222 1.552
H -3.164 -2.836 0.661
H 5.430 -0.707 -4.373
H 0.790 -0.450 1.076
C -3.120 0.632 2.348
C -4.309 -0.078 2.263
H 4.860 -0.680 -1.688
O -0.075 0.800 -0.311
C -0.655 0.854 1.989
C 4.500 -0.443 -3.901
H 0.500 2.261 3.048
O 2.381 0.206 -3.622
H 0.318 0.760 -2.283
C 3.366 -0.052 -4.528

C=C(CO/C=C\c1ccco1)c1ccc(Cl)cc1, C15H13ClO2

Harmonic vibrations (cm^-1): 16, 27, 46, 54, 84, 104, 110, 164, 181, 213, 266, 305, 307, 330, 355, 410, 433, 460, 511, 514, 601, 607, 612, 637, 649, 686, 720, 742, 750, 776, 784, 789, 824, 836, 850, 879, 900, 926, 932, 938, 956, 962, 979, 995, 1031, 1034, 1049, 1109, 1111, 1118, 1124, 1143, 1169, 1198, 1221, 1244, 1270, 1295, 1307, 1324, 1346, 1380, 1406, 1426, 1443, 1456, 1500, 1532, 1535, 1611, 1619, 1644, 1691, 1704, 3030, 3106, 3145, 3150, 3184, 3190, 3210, 3211, 3213, 3237, 3258, 3287, 3293
Zero-point energy: 151.2 kcal/mol
Entropy at 298.15 K (vibrations below 60 cm^-1 counted as 60): 535.6 J/(mol K)
Rotational constants (GHz): 0.491, 0.357, 0.242

31
C=C(CO/C=C\c1ccco1)c1ccc(Cl)cc1
H 0.011 -3.540 1.460
C -0.703 2.564 -1.793
C -2.058 2.553 -1.729
H 1.169 -0.682 3.422
C 0.356 -2.715 2.067
H 2.371 -0.259 2.190
O -2.477 2.110 -0.515
O 0.653 0.766 2.024
H -2.831 2.820 -2.424
H 0.339 -2.840 3.141
C -1.599 1.288 1.531
C 0.808 -1.586 1.513
H 2.780 -0.566 -0.062
H -1.343 -1.548 -2.604
H -0.109 2.865 -2.637
C 0.778 -1.347 0.053
C -0.377 -1.620 -0.681
H 0.773 1.965 -0.197
H -0.929 0.323 3.298
C 1.313 -0.453 2.363
C -1.354 1.827 0.216
H -2.621 1.297 1.880
C 0.667 -0.813 -2.677
Cl 0.592 -0.455 -4.369
H -1.247 -2.009 -0.170
C -0.672 0.759 2.339
C -0.440 -1.356 -2.043
C 1.876 -0.795 -0.611
H 2.684 -0.114 -2.486
C -0.241 2.096 -0.526
C 1.832 -0.536 -1.973